Acidities, calculated (gas phase, 298.15 K, ±0.6 kcal/mol)

CC(=O)NN1CCC(C(C)=O)CC1:

ion formed: atom; deprotonation enthalpy (kcal/mol)
CC(=O)[N-]N1CCC(C(C)=O)CC1: N; 351.1
[CH2-]C(=O)C1CCN(NC(C)=O)CC1: C; 358.0
CC(=O)NN1CC[C-](C(C)=O)CC1: C; 358.2
[CH2-]C(=O)NN1CCC(C(C)=O)CC1: C; 370.4

CC(=O)NN1CCC(C(C)C)CC1:

CC(=O)[N-]N1CCC(C(C)C)CC1: N; 355.6
[CH2-]C(=O)NN1CCC(C(C)C)CC1: C; 373.7